Conformers, calculated (gas phase, atoms numbered as in the SMILES, hydrogens last, ±0.4 kJ/mol):

Cc1ccc(/C=C\C(=O)CS(C)(=O)=O)cc1:

conformer: shape | ΔE (kJ/mol)
- 1: C4-C5-C6-C7 37°; C6-C7-C8-O9 -151°; C7-C8-C10-S11 -142°; C8-C10-S11-C12 -69° | 0.0
- 2: C4-C5-C6-C7 146°; C6-C7-C8-O9 151°; C7-C8-C10-S11 143°; C8-C10-S11-C12 68° | 0.0
- 3: C4-C5-C6-C7 141°; C6-C7-C8-O9 139°; C7-C8-C10-S11 -96°; C8-C10-S11-C12 -71° | 0.8
- 4: C4-C5-C6-C7 84°; C6-C7-C8-O9 -172°; C7-C8-C10-S11 92°; C8-C10-S11-C12 70° | 3.9

CO[C@@]1(C)CCS1:

- 1: C1-O2-C3-C4 62° | 0.0
- 2: C1-O2-C3-C4 63° | 1.0
- 3: C1-O2-C3-C4 179° | 1.0
- 4: C1-O2-C3-C4 -65° | 14.2
- 5: C1-O2-C3-C4 -57° | 15.8

O=CC(=O)O:

- 1: O1-C2-C3-O4 180°; C2-C3-O5-H7 0°; hydrogen bond O5-H···O1 2.10 Å | 0.0
- 2: O1-C2-C3-O4 179°; C2-C3-O5-H7 180° | 6.4
- 3: O1-C2-C3-O4 0°; C2-C3-O5-H7 -180° | 11.5